# Enthalpies of isomers, calculated (isolated molecules, 298.15 K, machine-learned potential, ±0.2 kcal/mol)

## C8H15NS

isomer	ΔH relative to the lowest isomer listed (kcal/mol)
C1CC[C@@H]2NCSC[C@@H]2C1	3.4
C1CC[C@@H]2NCSC[C@H]2C1	0.0

## C7H11NO2

isomer	ΔH relative to the lowest isomer listed (kcal/mol)
C=CC[N@@]1C[C@H]1OC(C)=O	1.9
C=CC[N@@]1C[C@@H]1OC(C)=O	0.0

## C11H23N6O3P

isomer	ΔH relative to the lowest isomer listed (kcal/mol)
C[N@@]1C[C@]1(OCCCO)O[C@](NN)(n1ccnn1)P(C)C	3.9
C[N@@]1C[C@@]1(OCCCO)O[C@](NN)(n1ccnn1)P(C)C	2.9
C[N@@]1C[C@]1(OCCCO)O[C@@](NN)(n1ccnn1)P(C)C	2.2
C[N@@]1C[C@@]1(OCCCO)O[C@@](NN)(n1ccnn1)P(C)C	0.0

## C14H21N3O

isomer	ΔH relative to the lowest isomer listed (kcal/mol)
C(=N/C1CCCC1)/[C@@H]1CCCCCc2nnoc21	3.6
C(=N\C1CCCC1)/[C@@H]1CCCCCc2nnoc21	0.0